# Conformers (calculated, gas phase, atoms numbered as in the SMILES, hydrogens last, ±0.4 kJ/mol)

## C=CCS/C=C\CC#N

| conformer | shape | ΔE (kJ/mol) |
| --- | --- | --- |
| 1 | C1-C2-C3-S4 -117°; C2-C3-S4-C5 63°; C3-S4-C5-C6 -156°; C5-C6-C7-C8 143° | 0.00 |
| 2 | C1-C2-C3-S4 117°; C2-C3-S4-C5 -64°; C3-S4-C5-C6 165°; C5-C6-C7-C8 -149° | 0.15 |
| 3 | C1-C2-C3-S4 -118°; C2-C3-S4-C5 64°; C3-S4-C5-C6 -171°; C5-C6-C7-C8 -122° | 1.62 |
| 4 | C1-C2-C3-S4 -1°; C2-C3-S4-C5 -71°; C3-S4-C5-C6 159°; C5-C6-C7-C8 -142° | 3.92 |
| 5 | C1-C2-C3-S4 -3°; C2-C3-S4-C5 -72°; C3-S4-C5-C6 -163°; C5-C6-C7-C8 147° | 4.68 |

## C=CCS/C=C/CC(=O)O

| conformer | shape | ΔE (kJ/mol) |
| --- | --- | --- |
| 1 | C1-C2-C3-S4 116°; C2-C3-S4-C5 -64°; C3-S4-C5-C6 -146°; C5-C6-C7-C8 -132°; C6-C7-C8-O9 -13° | 0.00 |
| 2 | C1-C2-C3-S4 116°; C2-C3-S4-C5 -64°; C3-S4-C5-C6 -147°; C5-C6-C7-C8 -120°; C6-C7-C8-O9 117° | 0.75 |
| 3 | C1-C2-C3-S4 -116°; C2-C3-S4-C5 64°; C3-S4-C5-C6 149°; C5-C6-C7-C8 120°; C6-C7-C8-O9 77° | 2.20 |
| 4 | C1-C2-C3-S4 116°; C2-C3-S4-C5 -65°; C3-S4-C5-C6 -147°; C5-C6-C7-C8 115°; C6-C7-C8-O9 82° | 2.29 |
| 5 | C1-C2-C3-S4 3°; C2-C3-S4-C5 70°; C3-S4-C5-C6 -149°; C5-C6-C7-C8 -129°; C6-C7-C8-O9 -13° | 4.69 |

## C=CCS/C=C\CC(=O)O

| conformer | shape | ΔE (kJ/mol) |
| --- | --- | --- |
| 1 | C1-C2-C3-S4 116°; C2-C3-S4-C5 -64°; C3-S4-C5-C6 -159°; C5-C6-C7-C8 157°; C6-C7-C8-O9 7° | 0.00 |
| 2 | C1-C2-C3-S4 -117°; C2-C3-S4-C5 64°; C3-S4-C5-C6 -162°; C5-C6-C7-C8 156°; C6-C7-C8-O9 5° | 1.09 |
| 3 | C1-C2-C3-S4 117°; C2-C3-S4-C5 -64°; C3-S4-C5-C6 -155°; C5-C6-C7-C8 -103°; C6-C7-C8-O9 113° | 4.49 |
| 4 | C1-C2-C3-S4 -4°; C2-C3-S4-C5 -73°; C3-S4-C5-C6 -163°; C5-C6-C7-C8 157°; C6-C7-C8-O9 3° | 5.46 |
| 5 | C1-C2-C3-S4 -120°; C2-C3-S4-C5 63°; C3-S4-C5-C6 -175°; C5-C6-C7-C8 -111°; C6-C7-C8-O9 123° | 6.03 |

## C=CCS/C=C/CC(C)=O

| conformer | shape | ΔE (kJ/mol) |
| --- | --- | --- |
| 1 | C1-C2-C3-S4 -116°; C2-C3-S4-C5 64°; C3-S4-C5-C6 149°; C5-C6-C7-C8 -112°; C6-C7-C8-C9 81° | 0.00 |
| 2 | C1-C2-C3-S4 116°; C2-C3-S4-C5 -64°; C3-S4-C5-C6 140°; C5-C6-C7-C8 113°; C6-C7-C8-C9 -78° | 0.18 |
| 3 | C1-C2-C3-S4 117°; C2-C3-S4-C5 -64°; C3-S4-C5-C6 -147°; C5-C6-C7-C8 -116°; C6-C7-C8-C9 84° | 1.03 |
| 4 | C1-C2-C3-S4 117°; C2-C3-S4-C5 -63°; C3-S4-C5-C6 174°; C5-C6-C7-C8 -113°; C6-C7-C8-C9 80° | 2.46 |